# Conformers, calculated (isolated molecules, atoms numbered as in the SMILES, hydrogens last, ±0.4 kJ/mol)

## CSCC(=O)NCc1cccs1

| conformer | shape | ΔE (kJ/mol) |
| --- | --- | --- |
| 1 | C1-S2-C3-C4 60°; S2-C3-C4-O5 -139°; C3-C4-N6-C7 -166°; C4-N6-C7-C8 77°; N6-C7-C8-C9 -87° | 0.00 |
| 2 | C1-S2-C3-C4 64°; S2-C3-C4-O5 -146°; C3-C4-N6-C7 -173°; C4-N6-C7-C8 84°; N6-C7-C8-C9 107° | 0.53 |
| 3 | C1-S2-C3-C4 69°; S2-C3-C4-O5 -157°; C3-C4-N6-C7 175°; C4-N6-C7-C8 -130°; N6-C7-C8-C9 -122° | 6.34 |
| 4 | C1-S2-C3-C4 -68°; S2-C3-C4-O5 155°; C3-C4-N6-C7 -178°; C4-N6-C7-C8 151°; N6-C7-C8-C9 -100° | 8.65 |

## C#CC[C@H](CCl)CC=O

| conformer | shape | ΔE (kJ/mol) |
| --- | --- | --- |
| 1 | C2-C3-C4-C5 -171°; C3-C4-C5-Cl6 -63°; C3-C4-C7-C8 -167°; C4-C7-C8-O9 3° | 0.00 |
| 2 | C2-C3-C4-C5 63°; C3-C4-C5-Cl6 172°; C3-C4-C7-C8 -70°; C4-C7-C8-O9 -3° | 0.69 |
| 3 | C2-C3-C4-C5 -58°; C3-C4-C5-Cl6 -65°; C3-C4-C7-C8 -72°; C4-C7-C8-O9 -4° | 2.37 |
| 4 | C2-C3-C4-C5 -176°; C3-C4-C5-Cl6 176°; C3-C4-C7-C8 63°; C4-C7-C8-O9 -1° | 3.85 |
| 5 | C2-C3-C4-C5 -177°; C3-C4-C5-Cl6 63°; C3-C4-C7-C8 -166°; C4-C7-C8-O9 2° | 4.54 |

## COC(=O)C[C@H](C=O)S(C)(=O)=O

| conformer | shape | ΔE (kJ/mol) |
| --- | --- | --- |
| 1 | C1-O2-C3-O4 0°; O2-C3-C5-C6 -174°; C3-C5-C6-C7 -60°; C5-C6-C7-O8 160°; C5-C6-S9-C10 -172° | 0.00 |
| 2 | C1-O2-C3-O4 1°; O2-C3-C5-C6 -176°; C3-C5-C6-C7 -145°; C5-C6-C7-O8 12°; C5-C6-S9-C10 -65° | 2.69 |
| 3 | C1-O2-C3-O4 0°; O2-C3-C5-C6 -158°; C3-C5-C6-C7 53°; C5-C6-C7-O8 11°; C5-C6-S9-C10 82° | 4.49 |
| 4 | C1-O2-C3-O4 -1°; O2-C3-C5-C6 -18°; C3-C5-C6-C7 -64°; C5-C6-C7-O8 -13°; C5-C6-S9-C10 61° | 4.92 |
| 5 | C1-O2-C3-O4 -2°; O2-C3-C5-C6 -140°; C3-C5-C6-C7 -158°; C5-C6-C7-O8 -4°; C5-C6-S9-C10 68° | 5.38 |

## CC(=O)c1cc2cccc(-c3ccccc3)c2[nH]1

| conformer | shape | ΔE (kJ/mol) |
| --- | --- | --- |
| 1 | C1-C2-C4-C5 0°; C9-C10-C11-C12 45° | 0.00 |
| 2 | C1-C2-C4-C5 -180°; C9-C10-C11-C12 -46° | 16.75 |